**Computed conformers of CN(C)/C=C(/c1cccs1)C1CC1 (gas phase, atoms numbered as in the SMILES, hydrogens last, from a machine-learned potential, ±0.4 kJ/mol)**

conformer: shape | ΔE (kJ/mol)
- 1: C1-N2-C4-C5 176°; C4-C5-C6-C7 -30°; C4-C5-C11-C12 -34° | 0.0
- 2: C1-N2-C4-C5 51°; C4-C5-C6-C7 -29°; C4-C5-C11-C12 119° | 5.6
- 3: C1-N2-C4-C5 17°; C4-C5-C6-C7 43°; C4-C5-C11-C12 -76° | 9.4